**Proton affinities of CC1CCC(=O)C(C)C1, computed (gas phase, 298.15 K, ±2 kJ/mol)**

ion formed: atom | proton affinity (kJ/mol)
- CC1CCC(=[OH+])C(C)C1: O | 851.1